## Calculated enthalpies of isomers (gas phase, 298.15 K)

### C7H8FN3S (±0.5 kcal/mol)

isomer: enthalpy above the lowest of these (kcal/mol)
- C=CC[C@H](S)c1cc(F)nnn1: 55.8
- FCNC(=S)Nc1ccncc1: 0.0
- Nc1ccc(NC(=S)NF)cc1: 39.0
- NNC(=S)Nc1ccc(F)cc1: 15.0

### C4H9OPS (±0.17 kcal/mol)

- C=C[P@H]C[S@@](C)=O: 0.1
- C=C[P@H]C[S@](C)=O: 0.0

### C6H14OS (±0.4 kcal/mol)

- CC(C)C[C@H](S)CO: 0.0
- CC(C)CC[S@](C)=O: 13.5
- CSCCCCCO: 6.7
- COCC(C)(C)SC: 11.7
- COCSCC(C)C: 12.4
- CCCSCCOC: 15.4

### C13H20OSi (±0.7 kcal/mol)

- C[Si](C)(C)[C@H](CC=O)Cc1ccccc1: 13.0
- Cc1ccc(CC(=O)C[Si](C)(C)C)cc1: 0.0

### C4H8OS (±0.16 kcal/mol)

- CO/C=C/SC: 0.0
- CO/C=C\SC: 0.1

### C6H10O3 (±0.19 kcal/mol)

- COC/C=C/OC(C)=O: 0.0
- COC/C=C\OC(C)=O: 0.3